**Conformers, computed (isolated molecules, atoms numbered as in the SMILES, hydrogens last, from a machine-learned potential, ±0.4 kJ/mol)**

C=C[C@H](O/C=C\OC)c1ccc(Cl)cc1

conformer: shape | ΔE (kJ/mol)
1: C1-C2-C3-O4 -125°; C2-C3-O4-C5 176°; C3-O4-C5-C6 -14°; C5-C6-O7-C8 142°; C2-C3-C9-C10 -92° | 0.00
2: C1-C2-C3-O4 0°; C2-C3-O4-C5 175°; C3-O4-C5-C6 -15°; C5-C6-O7-C8 144°; C2-C3-C9-C10 -96° | 0.41
3: C1-C2-C3-O4 -124°; C2-C3-O4-C5 170°; C3-O4-C5-C6 136°; C5-C6-O7-C8 -165°; C2-C3-C9-C10 -89° | 3.50
4: C1-C2-C3-O4 -125°; C2-C3-O4-C5 168°; C3-O4-C5-C6 140°; C5-C6-O7-C8 167°; C2-C3-C9-C10 -82° | 3.59

C=C[C@H](O/C=C\Oc1ccccc1)C(=O)OC

1: C1-C2-C3-O4 3°; C2-C3-O4-C5 175°; C3-O4-C5-C6 -4°; C5-C6-O7-C8 130°; C6-O7-C8-C9 162° | 0.00
2: C1-C2-C3-O4 -2°; C2-C3-O4-C5 162°; C3-O4-C5-C6 15°; C5-C6-O7-C8 126°; C6-O7-C8-C9 172° | 2.31
3: C1-C2-C3-O4 -2°; C2-C3-O4-C5 165°; C3-O4-C5-C6 12°; C5-C6-O7-C8 -128°; C6-O7-C8-C9 -173° | 7.40
4: C1-C2-C3-O4 -136°; C2-C3-O4-C5 165°; C3-O4-C5-C6 12°; C5-C6-O7-C8 -124°; C6-O7-C8-C9 -174° | 10.51
5: C1-C2-C3-O4 -6°; C2-C3-O4-C5 164°; C3-O4-C5-C6 -155°; C5-C6-O7-C8 51°; C6-O7-C8-C9 -154° | 15.87

C=C[C@H](O/C=C/Oc1ccccc1)C(N)=O

1: C1-C2-C3-O4 -133°; C2-C3-O4-C5 172°; C3-O4-C5-C6 -4°; C5-C6-O7-C8 -139°; C6-O7-C8-C9 12° | 0.00
2: C1-C2-C3-O4 -136°; C2-C3-O4-C5 165°; C3-O4-C5-C6 9°; C5-C6-O7-C8 137°; C6-O7-C8-C9 -17° | 2.53
3: C1-C2-C3-O4 -3°; C2-C3-O4-C5 160°; C3-O4-C5-C6 -174°; C5-C6-O7-C8 -135°; C6-O7-C8-C9 -161° | 3.90
4: C1-C2-C3-O4 -5°; C2-C3-O4-C5 159°; C3-O4-C5-C6 151°; C5-C6-O7-C8 6°; C6-O7-C8-C9 -102° | 9.29
5: C1-C2-C3-O4 -4°; C2-C3-O4-C5 160°; C3-O4-C5-C6 156°; C5-C6-O7-C8 5°; C6-O7-C8-C9 84° | 9.41